Isomers (calculated, isolated molecules, 298.15 K, machine-learned potential, ±1.1 kJ/mol)

C11H16N2O2:

isomer: relative enthalpy (kJ/mol)
CN[C@@H]1CCN[C@@H]2OCc3occc3[C@@H]21: 0
CN[C@@H]1CCN[C@H]2OCc3occc3[C@H]12: 1
CN[C@@H]1CCN[C@@H]2OCc3occc3[C@H]21: 2
CN[C@@H]1CCN[C@H]2OCc3occc3[C@@H]12: 15

C10H19NO3S:

CS(=O)(=O)[C@@H]1NCCO[C@H]2CCCC[C@H]21: 0
CS(=O)(=O)[C@@H]1NCCO[C@@H]2CCCC[C@H]12: 9
CS(=O)(=O)[C@@H]1NCCO[C@@H]2CCCC[C@@H]12: 11
CS(=O)(=O)[C@@H]1NCCO[C@H]2CCCC[C@@H]21: 20

C7H9NO2:

OC(O)Cc1ccncc1: 0
CCOc1ccncc1O: 41
COc1cc(CO)ccn1: 44
CC(=O)C[C@@H](O)/C=C/C#N: 72
CC(=O)C[C@@H]1O[C@H]1CC#N: 133
N#CCCO/C=C/[C@@H]1CO1: 245
C#C[C@@H]1C(=O)N[C@@H]1COC: 255
COOc1ncccc1C: 277

C13H10ClF3O:

FC(F)(F)O/C=C/C=C/C=C/c1ccc(Cl)cc1: 0
FC(F)(F)O/C=C/C=C\C=C\c1ccc(Cl)cc1: 5
FC(F)(F)O/C=C/C=C/C=C\c1ccc(Cl)cc1: 10
FC(F)(F)O/C=C/C=C\C=C/c1ccc(Cl)cc1: 16